## Conformers of C=COCC(=O)n1nc(N)c(Cl)n1 (calculated, gas phase, atoms numbered as in the SMILES, hydrogens last, machine-learned potential, ±0.1 kcal/mol)

| conformer | shape | energy above the lowest (kcal/mol) |
| --- | --- | --- |
| 1 | C1-C2-O3-C4 -1°; C2-O3-C4-C5 78°; O3-C4-C5-O6 4°; C4-C5-N7-N8 -178°; N8-C9-N10-H19 154° | 0.00 |
| 2 | C1-C2-O3-C4 0°; C2-O3-C4-C5 -180°; O3-C4-C5-O6 0°; C4-C5-N7-N8 180°; N8-C9-N10-H19 -22° | 0.26 |
| 3 | C1-C2-O3-C4 -2°; C2-O3-C4-C5 79°; O3-C4-C5-O6 3°; C4-C5-N7-N8 0°; N8-C9-N10-H19 -156° | 0.34 |
| 4 | C1-C2-O3-C4 0°; C2-O3-C4-C5 180°; O3-C4-C5-O6 0°; C4-C5-N7-N8 1°; N8-C9-N10-H19 23° | 0.62 |
| 5 | C1-C2-O3-C4 -3°; C2-O3-C4-C5 72°; O3-C4-C5-O6 -122°; C4-C5-N7-N8 -171°; N8-C9-N10-H19 154° | 1.18 |